Relaxed molecules, calculated positions (Å). Atoms in the order of the SMILES, hydrogens last

25
C6H14BNO3
C -0.516 -2.021 0.138
C -0.331 -0.716 0.912
C -1.548 -0.511 1.815
C 0.933 -0.794 1.765
C -0.269 0.451 -0.091
C 0.984 0.509 -0.972
B 0.864 1.352 -2.307
O -0.119 2.252 -2.580
O 1.821 1.136 -3.252
N -0.273 1.726 0.675
O -0.919 2.608 0.151
H 0.336 -2.241 -0.504
H -0.625 -2.850 0.838
H -1.413 -1.984 -0.482
H -2.463 -0.434 1.226
H -1.450 0.394 2.416
H -1.657 -1.355 2.497
H 1.101 0.138 2.305
H 0.833 -1.598 2.494
H 1.812 -1.003 1.157
H -1.175 0.438 -0.705
H 1.283 -0.503 -1.246
H 1.820 0.901 -0.383
H -0.720 2.406 -1.846
H 1.690 1.699 -4.019

Bonds of each atom but hydrogen, with their lengths:
C1: C2 1.529, H12 1.089, H13 1.090, H14 1.091
C2: C1 1.529, C3 1.529, C4 1.527, C5 1.540
C3: C2 1.529, H15 1.091, H16 1.091, H17 1.091
C4: C2 1.527, H18 1.090, H19 1.090, H20 1.089
C5: C2 1.540, C6 1.533, N10 1.487, H21 1.095
C6: C5 1.533, B7 1.583, H22 1.090, H23 1.095
B7: C6 1.583, O8 1.360, O9 1.362
O8: B7 1.360, H24 0.961
O9: B7 1.362, H25 0.960
N10: C5 1.487, O11 1.212
O11: N10 1.212

Double bond: N10=O11

C5 [C@H]: H21, C6, N10 anticlockwise seen from C2

SMILES: CC(C)(C)[C@H](CB(O)O)N=O

18
C6H9NOS
C -0.613 0.997 -2.599
C -0.460 1.458 -1.359
C -1.166 0.875 -0.174
C -0.211 0.192 0.813
C 0.855 1.066 1.283
N 1.732 1.733 1.632
S 0.534 -1.279 -0.023
C 1.256 -1.981 1.463
O -0.628 -2.123 -0.378
H -0.081 1.437 -3.429
H -1.270 0.163 -2.809
H 0.216 2.284 -1.171
H -1.707 1.650 0.372
H -1.885 0.121 -0.495
H -0.766 -0.205 1.665
H 1.999 -1.294 1.867
H 0.462 -2.181 2.180
H 1.732 -2.911 1.163

Bonds of each atom but hydrogen, with their lengths:
C1: C2 1.332, H10 1.080, H11 1.082
C2: C1 1.332, C3 1.498, H12 1.084
C3: C2 1.498, C4 1.534, H13 1.092, H14 1.090
C4: C3 1.534, C5 1.456, S7 1.849, H15 1.092
C5: C4 1.456, N6 1.156
N6: C5 1.156
S7: C4 1.849, C8 1.795, O9 1.479
C8: S7 1.795, H16 1.090, H17 1.088, H18 1.087
O9: S7 1.479

Double bonds: C1=C2, S7=O9
Triple bond: C5#N6

C4 [C@H]: H15, C5, S7 anticlockwise seen from C3

SMILES: C=CC[C@H](C#N)[S@@](C)=O

18
C6H9NO2
C -0.050 -0.415 2.546
C 1.036 -0.764 1.569
O 2.193 -0.932 1.871
N 0.564 -0.967 0.259
C 1.450 -0.661 -0.846
C 0.269 0.205 -0.561
C -0.964 0.147 -1.377
C -1.493 1.350 -2.014
O -2.092 0.829 -0.824
H -0.592 -1.327 2.797
H -0.764 0.280 2.111
H 0.390 -0.004 3.449
H 1.407 -1.355 -1.673
H 2.428 -0.280 -0.590
H 0.474 1.172 -0.113
H -1.191 -0.822 -1.806
H -0.969 2.289 -1.887
H -2.095 1.257 -2.909

Bonds of each atom but hydrogen, with their lengths:
C1: C2 1.502, H10 1.090, H11 1.087, H12 1.085
C2: C1 1.502, O3 1.208, N4 1.407
O3: C2 1.208
N4: C2 1.407, C5 1.449, C6 1.460
C5: N4 1.449, C6 1.492, H13 1.080, H14 1.080
C6: N4 1.460, C5 1.492, C7 1.480, H15 1.085
C7: C6 1.480, C8 1.460, O9 1.429, H16 1.084
C8: C7 1.460, O9 1.431, H17 1.083, H18 1.083
O9: C7 1.429, C8 1.431

Double bond: C2=O3

SMILES: CC(=O)N1C[C@H]1[C@@H]1CO1

25
C6H17BSi
C -1.528 -1.495 1.679
B -1.520 -0.266 0.696
C -2.085 1.111 1.208
C -0.942 -0.411 -0.735
Si 0.880 0.084 -0.759
C 1.064 1.893 -0.327
C 1.843 -0.951 0.464
C 1.555 -0.204 -2.477
H -2.540 -1.917 1.651
H -0.847 -2.297 1.400
H -1.349 -1.219 2.720
H -3.109 0.980 1.570
H -1.516 1.449 2.080
H -2.084 1.911 0.470
H -1.422 0.248 -1.464
H -0.961 -1.440 -1.108
H 0.684 2.109 0.673
H 0.520 2.522 -1.032
H 2.113 2.189 -0.357
H 2.907 -0.714 0.414
H 1.511 -0.778 1.489
H 1.729 -2.016 0.256
H 1.006 0.380 -3.217
H 2.605 0.086 -2.534
H 1.483 -1.255 -2.761

Bonds of each atom but hydrogen, with their lengths:
C1: B2 1.574, H9 1.097, H10 1.088, H11 1.092
B2: C1 1.574, C3 1.574, C4 1.550
C3: B2 1.574, H12 1.094, H13 1.095, H14 1.088
C4: B2 1.550, Si5 1.888, H15 1.094, H16 1.095
Si5: C4 1.888, C6 1.869, C7 1.869, C8 1.868
C6: Si5 1.869, H17 1.091, H18 1.090, H19 1.090
C7: Si5 1.869, H20 1.091, H21 1.091, H22 1.091
C8: Si5 1.868, H23 1.091, H24 1.091, H25 1.091

SMILES: CB(C)C[Si](C)(C)C

20
C8H8F2O2
O 2.346 3.791 -1.241
C 3.003 2.790 -1.103
O 4.339 2.762 -1.304
C 2.491 1.467 -0.708
C 1.181 1.295 -0.473
C 0.595 0.037 -0.082
C -0.724 -0.115 0.148
C -1.317 -1.374 0.544
C -2.627 -1.527 0.769
C -3.244 -2.819 1.179
F -4.224 -3.161 0.296
F -2.334 -3.825 1.179
H 4.589 3.659 -1.560
H 3.203 0.658 -0.620
H 0.526 2.153 -0.583
H 1.257 -0.816 0.030
H -1.384 0.737 0.034
H -0.656 -2.224 0.660
H -3.317 -0.699 0.664
H -3.700 -2.787 2.168

Bonds of each atom but hydrogen, with their lengths:
O1: C2 1.205
C2: O1 1.205, O3 1.351, C4 1.473
O3: C2 1.351, H13 0.966
C4: C2 1.473, C5 1.342, H14 1.081
C5: C4 1.342, C6 1.442, H15 1.085
C6: C5 1.442, C7 1.348, H16 1.086
C7: C6 1.348, C8 1.447, H17 1.084
C8: C7 1.447, C9 1.338, H18 1.083
C9: C8 1.338, C10 1.489, H19 1.083
C10: C9 1.489, F11 1.363, F12 1.357, H20 1.090
F11: C10 1.363
F12: C10 1.357

Double bonds: O1=C2, C4=C5, C6=C7, C8=C9

C4=C5 E: C2 and C6 on opposite sides
C6=C7 E: C5 and C8 on opposite sides
C8=C9 E: C7 and C10 on opposite sides

SMILES: O=C(O)/C=C/C=C/C=C/C(F)F

19
C9H8OS
C 3.050 0.589 -2.182
C 1.863 1.016 -1.725
C 1.093 0.226 -0.788
C -0.117 0.507 -0.232
C -0.778 1.795 -0.535
O -1.851 2.149 -0.096
C -0.777 -0.441 0.663
C -1.797 -0.223 1.560
C -2.166 -1.392 2.276
C -1.434 -2.484 1.910
S -0.292 -2.102 0.696
H 3.627 1.174 -2.882
H 3.463 -0.358 -1.859
H 1.484 1.965 -2.075
H 1.565 -0.711 -0.509
H -0.222 2.461 -1.209
H -2.260 0.740 1.689
H -2.943 -1.421 3.023
H -1.510 -3.493 2.279

Bonds of each atom but hydrogen, with their lengths:
C1: C2 1.342, H12 1.079, H13 1.082
C2: C1 1.342, C3 1.447, H14 1.080
C3: C2 1.447, C4 1.361, H15 1.086
C4: C3 1.361, C5 1.479, C7 1.461
C5: C4 1.479, O6 1.212, H16 1.099
O6: C5 1.212
C7: C4 1.461, C8 1.376, S11 1.731
C8: C7 1.376, C9 1.420, H17 1.076
C9: C8 1.420, C10 1.365, H18 1.078
C10: C9 1.365, S11 1.710, H19 1.077
S11: C7 1.731, C10 1.710

Double bonds: C1=C2, C3=C4, C5=O6
Aromatic bonds: C7:C8, C7:S11, C8:C9, C9:C10, C10:S11

C3=C4 E: C2 and C7 on opposite sides

SMILES: C=C/C=C(\C=O)c1cccs1